One bond to hydrogen stretched or pressed: calculated positions (pm) and forces (nN, ±0.014); atoms in the order of the SMILES, hydrogens last

| molecule | bond | relaxed length (pm) | length (pm) | force on H, away from its neighbour (nN) | energy above the relaxed shape (zJ) |
| --- | --- | --- | --- | --- | --- |
| Cc1cccc(COc2ccccc2)c1 | C1–H18 | 108.9 | 95.9 | 10.222 | 58 |
| NCOC(=O)CCCl | C6–H13 | 108.9 | 119.9 | -4.240 | 26 |

Cc1cccc(COc2ccccc2)c1

atom x y z Fx Fy Fz
C1 329.6 79.0 -124.8 4.848 4.012 7.373
C2 244.1 84.9 -1.3 0.152 0.150 0.155
C3 255.5 190.9 88.6 -0.079 -0.061 0.040
C4 177.5 195.0 203.7 0.031 0.002 -0.070
C5 86.8 93.1 229.9 0.018 -0.005 -0.006
C6 74.6 -13.6 141.4 -0.063 -0.028 0.008
C7 -21.4 -125.9 172.3 0.016 -0.001 -0.023
O8 -66.0 -196.1 57.6 0.007 0.024 0.021
C9 -155.7 -133.4 -23.8 -0.012 -0.061 -0.082
C10 -203.7 -4.3 -4.2 -0.001 0.017 0.017
C11 -296.6 48.3 -93.9 -0.007 0.001 -0.019
C12 -341.1 -25.8 -202.4 -0.015 0.024 0.013
C13 -291.8 -154.7 -221.5 0.039 -0.040 0.016
C14 -199.7 -208.5 -133.1 -0.002 0.055 0.049
C15 153.0 -16.9 26.7 0.041 0.003 -0.082
H16 361.9 178.4 -154.8 0.089 0.045 0.127
H17 418.7 18.8 -107.3 0.098 0.079 0.141
H18 281.7 39.4 -197.8 -5.139 -4.221 -7.763
H19 325.1 271.2 67.8 0.012 0.005 0.000
H20 186.6 278.2 271.9 -0.001 0.027 0.036
H21 24.9 97.0 318.7 -0.011 0.001 0.021
H22 -106.7 -88.2 229.3 -0.013 0.005 0.018
H23 28.2 -201.7 232.7 0.005 -0.009 0.012
H24 -168.7 56.4 77.8 -0.002 0.007 0.006
H25 -333.3 148.7 -78.2 0.001 0.000 -0.003
H26 -413.0 16.0 -271.3 0.007 0.002 0.004
H27 -325.3 -213.7 -305.6 -0.009 -0.005 -0.011
H28 -160.7 -308.4 -146.0 -0.003 -0.010 -0.011
H29 141.7 -99.3 -42.6 -0.004 -0.015 0.016

NCOC(=O)CCCl

atom x y z Fx Fy Fz
N1 -282.1 132.7 106.6 -0.036 0.028 -0.027
C2 -197.0 21.2 89.8 0.041 0.007 -0.007
O3 -74.1 60.1 20.3 -0.031 0.003 0.044
C4 13.8 -38.9 2.0 -0.026 0.106 -0.192
O5 -4.2 -152.6 38.2 0.018 -0.030 0.012
C6 137.7 9.6 -68.8 -0.991 1.464 -3.303
C7 235.5 -103.8 -90.1 -0.080 0.099 -0.216
Cl8 381.8 -43.3 -172.6 0.004 -0.014 0.010
H9 -310.6 172.2 18.2 0.013 -0.019 0.019
H10 -239.1 205.0 162.3 0.006 0.006 0.011
H11 -245.3 -55.7 30.2 -0.005 -0.009 -0.002
H12 -168.5 -20.4 185.9 -0.004 -0.005 0.002
H13 105.8 58.8 -173.4 1.118 -1.730 3.706
H14 183.0 89.0 -9.5 -0.041 0.081 -0.142
H15 267.1 -147.5 3.9 0.001 0.006 0.054
H16 193.3 -181.8 -152.6 0.014 0.007 0.027